# Bond strengths (computed, isolated molecules, 298.15 K, some bonds left out, machine-learned potential, ±0.4 kcal/mol)

## S=CCC1CC1

bond: radicals formed | bond dissociation enthalpy (kcal/mol)
C-H: S=CCC1[CH]C1 + hydrogen atom ([H]) | 108.8
C-H: S=CC[C]1CC1 + hydrogen atom ([H]) | 106.6
C-H: S=[C]CC1CC1 + hydrogen atom ([H]) | 91.9
C-C: [CH]=S + [CH2]C1CC1 | 82.1
C-C: [CH2]C=S + [CH]1CC1 | 78.8
C-H: S=C[CH]C1CC1 + hydrogen atom ([H]) | 75.4

## CN(C)CCC#N

C-C: [CH2]CN(C)C + [C]#N | 120.5
C-H: CN(C)C[CH]C#N + hydrogen atom ([H]) | 92.5
C-H: [CH2]N(C)CCC#N + hydrogen atom ([H]) | 92.2
C-H: CN(C)[CH]CC#N + hydrogen atom ([H]) | 91.9
C-N: C[N]C + [CH2]CC#N | 80.2
C-N: methyl radical ([CH3]) + C[N]CCC#N | 77.8
C-C: [CH2]N(C)C + [CH2]C#N | 74.6

## CC(=O)C1(C#N)CCN1

C-H: CC(=O)C1(C#N)[CH]CN1 + hydrogen atom ([H]) | 102.1
C-C: CC(=O)[C]1CCN1 + [C]#N | 98.6
N-H: CC(=O)C1(C#N)CC[N]1 + hydrogen atom ([H]) | 96.8
C-H: [CH2]C(=O)C1(C#N)CCN1 + hydrogen atom ([H]) | 96.4
C-H: CC(=O)C1(C#N)C[CH]N1 + hydrogen atom ([H]) | 96.0
C-C: methyl radical ([CH3]) + N#CC1([C]=O)CCN1 | 87.7
C-C: acetyl radical (C[C]=O) + N#C[C]1CCN1 | 69.1

## C=C(C)C(N)C(=O)NC

C-H: [CH]=C(C)C(N)C(=O)NC + hydrogen atom ([H]) | 112.2
N-H: C=C(C)C(N)C(=O)[N]C + hydrogen atom ([H]) | 108.9
N-H: C=C(C)C([NH])C(=O)NC + hydrogen atom ([H]) | 101.0
C-N: C=C(C)C(N)[C]=O + C[NH] | 98.8
C-N: C=C(C)C(N)C([NH])=O + methyl radical ([CH3]) | 97.1
C-H: [CH2]NC(=O)C(N)C(=C)C + hydrogen atom ([H]) | 93.2
C-H: [CH2]C(=C)C(N)C(=O)NC + hydrogen atom ([H]) | 89.4
C-C: C=[C]C + CNC(=O)[CH]N | 82.4
C-H: C=C(C)[C](N)C(=O)NC + hydrogen atom ([H]) | 76.8
C-N: C=C(C)[CH]C(=O)NC + amino radical ([NH2]) | 75.5
C-C: C=C(C)[CH]N + CN[C]=O | 69.8

## CCC=CC(C)C

C-H: CCC=[C]C(C)C + hydrogen atom ([H]) | 108.5
C-H: CC[C]=CC(C)C + hydrogen atom ([H]) | 108.2
C-H: [CH2]C(C)C=CCC + hydrogen atom ([H]) | 101.9
C-H: [CH2]CC=CC(C)C + hydrogen atom ([H]) | 101.6
C-C: ethyl radical ([CH2]C) + [CH]=CC(C)C | 100.1
C-C: [CH]=CCC + isopropyl radical (C[CH]C) | 99.5
C-H: C[CH]C=CC(C)C + hydrogen atom ([H]) | 85.0
C-H: CCC=C[C](C)C + hydrogen atom ([H]) | 83.3
C-C: methyl radical ([CH3]) + [CH2]C=CC(C)C | 75.1
C-C: C[CH]C=CCC + methyl radical ([CH3]) | 74.7

## CC(C)(C)CCF

C-F: [CH2]CC(C)(C)C + fluorine atom ([F]) | 111.8
C-H: [CH2]C(C)(C)CCF + hydrogen atom ([H]) | 101.8
C-H: CC(C)(C)[CH]CF + hydrogen atom ([H]) | 99.3
C-H: CC(C)(C)C[CH]F + hydrogen atom ([H]) | 98.2
C-C: [CH2]C(C)(C)C + [CH2]F | 91.0
C-C: tert-butyl radical (C[C](C)C) + [CH2]CF | 86.2
C-C: methyl radical ([CH3]) + C[C](C)CCF | 86.1

## nitrocyclopropane (O=[N+]([O-])C1CC1)

C-H: O=[N+]([O-])[C]1CC1 + hydrogen atom ([H]) | 112.3
C-H: O=[N+]([O-])C1[CH]C1 + hydrogen atom ([H]) | 109.8
C-N: O=[N+][O-] + [CH]1CC1 | 71.6

## CCC(Br)OC(C)=O

C-H: [CH2]CC(Br)OC(C)=O + hydrogen atom ([H]) | 102.1
C-H: CC[C](Br)OC(C)=O + hydrogen atom ([H]) | 100.1
C-H: [CH2]C(=O)OC(Br)CC + hydrogen atom ([H]) | 98.5
C-O: CCC([O])Br + acetyl radical (C[C]=O) | 97.0
C-H: C[CH]C(Br)OC(C)=O + hydrogen atom ([H]) | 96.8
C-C: CCC(Br)O[C]=O + methyl radical ([CH3]) | 95.2
C-C: ethyl radical ([CH2]C) + CC(=O)O[CH]Br | 91.9
C-C: methyl radical ([CH3]) + [CH2]C(Br)OC(C)=O | 89.1
C-O: CC[CH]Br + CC([O])=O | 88.1
C-Br: CC[CH]OC(C)=O + bromine atom ([Br]) | 69.5